A relaxed molecule: computed positions (Å); atoms in the order of the SMILES, hydrogens last

atom	x (Å)	y (Å)	z (Å)
O1	-0.631	-3.951	0.042
C2	-0.297	-2.824	-0.192
N3	-0.853	-1.814	-0.931
C4	0.256	-0.871	-0.792
C5	-0.077	0.466	-0.204
C6	0.697	1.577	-0.534
C7	0.447	2.818	0.042
C8	-0.590	2.925	0.948
F9	-0.843	4.118	1.506
C10	-1.382	1.844	1.297
C11	-1.116	0.612	0.714
C12	0.909	-1.928	0.162
S13	2.547	-2.554	-0.191
H14	-1.665	-1.806	-1.529
H15	0.838	-0.755	-1.707
H16	1.502	1.474	-1.250
H17	1.036	3.688	-0.206
H18	-2.186	1.977	2.006
H19	-1.728	-0.243	0.970
H20	0.904	-1.608	1.201
H21	2.231	-3.145	-1.350

Bonds of each atom but hydrogen, with their lengths:
O1: C2 1.199
C2: O1 1.199, N3 1.369, C12 1.544
N3: C2 1.369, C4 1.462, H14 1.008
C4: N3 1.462, C5 1.498, C12 1.566, H15 1.091
C5: C4 1.498, C6 1.394, C11 1.394
C6: C5 1.394, C7 1.391, H16 1.082
C7: C6 1.391, C8 1.381, H17 1.080
C8: C7 1.381, F9 1.341, C10 1.385
F9: C8 1.341
C10: C8 1.385, C11 1.389, H18 1.080
C11: C5 1.394, C10 1.389, H19 1.082
C12: C2 1.544, C4 1.566, S13 1.789, H20 1.087
S13: C12 1.789, H21 1.339

Double bond: O1=C2
Aromatic bonds: C5:C6, C5:C11, C6:C7, C7:C8, C8:C10, C10:C11

SMILES: O=C1N[C@@H](c2ccc(F)cc2)[C@@H]1S